Bonds broken and formed (calculated, isolated molecules, 298.15 K, bond dissociation enthalpies in kJ/mol, ±2 kJ/mol):

C=Cc1ccc(CN)cn1 + O -> C=Cc1ccc(CO)cn1 + N
Broken: C-N in C=Cc1ccc(CN)cn1 301.4, O-H in O 496.4
Formed: C-O in C=Cc1ccc(CO)cn1 334.4, N-H in N 448.6
ΔH = 797.8 - 783.0 = 14.8 kJ/mol